**Conformers of OB(O)/C=C\[C@@H](O)Cl (computed, isolated molecules, atoms numbered as in the SMILES, hydrogens last, machine-learned potential, ±0.1 kcal/mol)**

conformer: shape, ΔE (kcal/mol)
1: H9-O1-B2-O3 -1°; O1-B2-O3-H10 174°; O1-B2-C4-C5 151°; C4-C5-C6-O7 75°; C5-C6-O7-H14 174°; hydrogen bond O3-H···O7 1.94 Å, 0.00
2: H9-O1-B2-O3 -1°; O1-B2-O3-H10 179°; O1-B2-C4-C5 -6°; C4-C5-C6-O7 135°; C5-C6-O7-H14 -179°, 0.13
3: H9-O1-B2-O3 178°; O1-B2-O3-H10 175°; O1-B2-C4-C5 145°; C4-C5-C6-O7 79°; C5-C6-O7-H14 175°; hydrogen bond O3-H···O7 2.02 Å, 2.20